# Reaction energies (computed, isolated molecules, 298.15 K, from a machine-learned potential, ±0.7 kcal/mol)

reaction	type	reaction enthalpy (kcal/mol)	Gibbs energy of reaction (kcal/mol)	log10 K
N#CC(N)(C=O)CC1CO1 + methylamine (CN) -> CN=CC(N)(C#N)CC1CO1 + water (O)	imine formation with methylamine	-7.2	-5.8	4.2
N#CC(N)(C=O)CCF + water (O) -> N#CC(N)(CCF)C(O)O	hydration of the carbonyl group	-11.4	0.5	-0.4
N#CC(N)(C=O)Cc1ccc(N)cc1 + water (O) -> NC(=O)C(N)(C=O)Cc1ccc(N)cc1	addition of water to the C≡N bond	-26.0	-13.7	10.0
N#CC(N)(CBr)B(O)O + water (O) -> NC(=O)C(N)(CBr)B(O)O	addition of water to the C≡N bond	-26.8	-14.6	10.7
N#CC(N)(CBr)OC(F)(F)F + hydrogen chloride (Cl) -> N#CC(N)(CCl)OC(F)(F)F + hydrogen bromide (Br)	exchange of bromine for chlorine	2.1	2.1	-1.5
N#CC(N)(CC(=O)O)C1CCC1 + chlorine (ClCl) -> N#CC(N)(C1CCC1)C(Cl)C(=O)O + hydrogen chloride (Cl)	chlorination of a saturated carbon	-23.6	-23.5	17.2
N#CC(N)(CC(F)(F)F)B(O)O + chlorine (ClCl) -> N#CC(N)(B(O)O)C(Cl)C(F)(F)F + hydrogen chloride (Cl)	chlorination of a saturated carbon	-24.1	-23.1	17.0
N#CC(N)(CC(F)(F)F)C(F)F + methane (C) -> CC(F)(F)F + CC(N)(C#N)C(F)F	exchange of groups with methane	-4.5	-6.5	4.8